Electron affinities of radicals (calculated, isolated molecules, 298.15 K, machine-learned potential, ±0.4 kcal/mol)

radical      anion         electron affinity (kcal/mol)
[NH]C(=S)NF  [NH-]C(=S)NF  76.1
NC(=S)[N]F   NC(=S)[N-]F   69.3